# Geometry and vibrations of O=C(O)[C@@H]1NC(=O)[C@H]1S, C4H5NO3S (calculated, gas phase, Å, at the energy minimum)

Harmonic vibrations (cm^-1): 38, 65, 122, 174, 217, 232, 308, 408, 414, 517, 590, 627, 657, 712, 729, 815, 913, 961, 999, 1034, 1080, 1156, 1166, 1178, 1249, 1280, 1329, 1369, 1434, 1823, 1876, 2695, 3100, 3112, 3622, 3768
Zero-point energy: 59.7 kcal/mol
Entropy at 298.15 K (vibrations below 60 cm^-1 counted as 60): 398.3 J/(mol K)
Rotational constants (GHz): 1.964, 1.090, 0.763

14
O=C(O)[C@@H]1NC(=O)[C@H]1S C4H5NO3S
O -0.3267 2.4447 0.0737
C -0.9040 1.3917 0.0470
O -2.1629 1.2358 -0.3947
C -0.3194 0.0740 0.4825
N 1.0348 0.1666 0.9971
C 1.6275 -0.5178 -0.0393
O 2.7624 -0.7839 -0.3032
C 0.2511 -0.7938 -0.6861
S -0.2747 -2.4941 -0.8649
H -2.4718 2.1073 -0.6737
H -1.0214 -0.4595 1.1205
H 1.4331 0.8694 1.5985
H 0.1528 -0.3233 -1.6628
H 0.2190 -2.9170 0.3055